Reaction enthalpies from bond strengths (computed, isolated molecules, 298.15 K, bond dissociation enthalpies in kJ/mol, ±2 kJ/mol)

O=C1CCCN1[N+](=O)[O-] + N -> N[N+](=O)[O-] + O=C1CCCN1: ΔH -23 kJ/mol
  broken: N-N in O=C1CCCN1[N+](=O)[O-] 195, N-H in N 449
  formed: N-N in N[N+](=O)[O-] 215, N-H in O=C1CCCN1 452

CN(C)C=CC[N+](=O)[O-] + ClCl -> Cl + CN(C)C=CC(Cl)[N+](=O)[O-]: ΔH -108 kJ/mol
  broken: H-C in CN(C)C=CC[N+](=O)[O-] 329, Cl-Cl in ClCl 242
  formed: H-Cl in Cl 431, C-Cl in CN(C)C=CC(Cl)[N+](=O)[O-] 248

O=C1OCC1CCO + OO -> O + O=C1OCC1C(O)CO: ΔH -281 kJ/mol
  broken: H-C in O=C1OCC1CCO 417, O-O in OO 210
  formed: H-O in O 496, C-O in O=C1OCC1C(O)CO 412